**Calculated bonds broken and formed (gas phase, 298.15 K, bond dissociation enthalpies in kJ/mol, ±2 kJ/mol)**

CC(C)CC=NCCc1ccccc1 + OO -> OCc1ccccc1 + CC(C)CC=NCO; broken C-C in CC(C)CC=NCCc1ccccc1 287.1, O-O in OO 209.5; formed C-O in OCc1ccccc1 340.2, C-O in CC(C)CC=NCO 359.0; ΔH 496.6 - 699.2 = -202.6 kJ/mol

CC(C)CC=NCF + O -> CC(C)O + CC=NCF; broken C-C in CC(C)CC=NCF 322.6, O-H in O 496.4; formed C-O in CC(C)O 398.9, C-H in CC=NCF 382.1; ΔH 819.0 - 781.0 = 38.0 kJ/mol